Electron affinities of radicals (calculated, isolated molecules, 298.15 K, ±0.5 kcal/mol):

| radical | anion | electron affinity (kcal/mol) |
| --- | --- | --- |
| CSC1COC(C[O])C1 | CSC1COC(C[O-])C1 | 52.0 |